Tautomeric equilibria, calculated (gas phase, 298.15 K, ±0.016 eV)

tautomer A: tautomer B; ΔH (A to B) (eV); ΔG (A to B) (eV)
CC(O)=CCOC=O: CC(=O)CCOC=O; -0.456; -0.485
C=C(O)CCOC=O: CC(=O)CCOC=O; -0.491; -0.533